Reaction enthalpies from bond strengths, calculated (gas phase, 298.15 K, bond dissociation enthalpies in kcal/mol, ±0.5 kcal/mol):

C=CC(=O)CC(F)(F)F + [H][H] -> F + C=CC(=O)CC(F)F; broken F-C in C=CC(=O)CC(F)(F)F 126.2, H-H in [H][H] 104.1; formed F-H in F 136.3, C-H in C=CC(=O)CC(F)F 102.5; ΔH 230.3 - 238.8 = -8.5 kcal/mol

FC(F)C1NC1Cl + ClCl -> FC(F)Cl + ClC1NC1Cl; broken C-C in FC(F)C1NC1Cl 100.2, Cl-Cl in ClCl 57.8; formed C-Cl in FC(F)Cl 86.2, C-Cl in ClC1NC1Cl 89.1; ΔH 158.0 - 175.3 = -17.3 kcal/mol